**Enthalpies of homolysis of C=C(C)CC(C=O)c1ccc(C)cc1 (calculated, gas phase, 298.15 K, ±2 kJ/mol)**

bond,radicals formed,enthalpy of homolysis (kJ/mol)
C-C,[CH2]C(=C)C + Cc1ccc([CH]C=O)cc1,244
C-C,C=C(C)C[CH]c1ccc(C)cc1 + [CH]=O,297
C-H,C=C(C)C[C](C=O)c1ccc(C)cc1 + [H],338
C-H,C=C(C)[CH]C(C=O)c1ccc(C)cc1 + [H],367
C-H,[CH2]C(=C)CC(C=O)c1ccc(C)cc1 + [H],369
C-H,[CH2]c1ccc(C(C=O)CC(=C)C)cc1 + [H],375
C-H,C=C(C)CC([C]=O)c1ccc(C)cc1 + [H],376
C-C,C=C(C)C[CH]C=O + Cc1cc[c]cc1,389
C-C,C=[C]C + [CH2]C(C=O)c1ccc(C)cc1,414
C-C,C=[C]CC(C=O)c1ccc(C)cc1 + [CH3],416
C-C,C=C(C)CC(C=O)c1cc[c]cc1 + [CH3],433
C-H,[CH]=C(C)CC(C=O)c1ccc(C)cc1 + [H],469
C-H,C=C(C)CC(C=O)c1[c]cc(C)cc1 + [H],470
C-H,C=C(C)CC(C=O)c1c[c]c(C)cc1 + [H],471